# Computed geometry and vibrations (gas phase, Å, at the energy minimum)

## CS(=O)(=O)CC(=N)CC#N, C5H8N2O2S

18
CS(=O)(=O)CC(=N)CC#N
H 1.92 -0.69 -0.36
H 1.25 -2.05 -1.25
C 1.24 -1.54 -0.29
N 1.98 -3.17 1.61
S -0.12 1.65 -0.68
C -0.15 -1.00 -0.01
C 1.69 -2.45 0.75
O -0.55 2.47 -1.77
H -1.75 -0.01 -1.04
H -0.29 -0.21 -2.03
C -0.67 -0.02 -1.03
H -0.64 3.08 1.04
N -0.89 -1.28 0.98
H -0.44 -1.95 1.61
C -1.01 2.09 0.77
H -0.81 1.37 1.55
H -2.07 2.13 0.53
O 1.28 1.57 -0.35

Frequencies (harmonic, cm-1): 47, 59, 95, 153, 167, 184, 244, 272, 345, 355, 386, 430, 456, 481, 539, 648, 700, 770, 835, 890, 938, 967, 980, 995, 1014, 1076, 1167, 1194, 1235, 1270, 1309, 1358, 1380, 1403, 1450, 1457, 1463, 1466, 1706, 2303, 3056, 3066, 3075, 3102, 3152, 3173, 3184, 3438
Zero-point energy: 85.0 kcal/mol
Entropy at 298.15 K (vibrations below 60 cm^-1 counted as 60): 430.4 J/(mol K)
Rotational constants (GHz): 2.632, 0.641, 0.609

## CN(C)c1cccc(C#N)c1, C9H10N2

21
CN(C)c1cccc(C#N)c1
C 1.53 -1.82 0.49
H -1.96 -0.28 -0.04
H -1.57 2.10 0.51
C -2.04 -2.76 0.77
C -0.97 -0.68 0.09
C -1.22 2.04 -0.52
C 0.17 0.09 -0.17
C 1.42 -0.51 0.06
C 0.40 -2.59 0.73
C -0.85 -2.00 0.52
H 2.33 0.06 -0.11
N 0.06 1.38 -0.64
H 1.61 2.36 0.43
C 1.23 2.23 -0.59
H 2.51 -2.24 0.65
H 2.03 1.82 -1.20
H 0.97 3.21 -0.99
H -1.98 1.53 -1.11
N -3.01 -3.37 0.96
H -1.13 3.05 -0.92
H 0.47 -3.61 1.07

Frequencies (harmonic, cm-1): 62, 114, 124, 148, 169, 200, 281, 291, 392, 396, 435, 480, 488, 551, 581, 630, 695, 709, 792, 869, 871, 893, 987, 989, 1020, 1088, 1117, 1137, 1154, 1180, 1198, 1230, 1274, 1339, 1354, 1390, 1451, 1472, 1491, 1498, 1504, 1520, 1534, 1542, 1624, 1652, 2281, 2991, 2996, 3088, 3088, 3140, 3149, 3195, 3221, 3228, 3232
Zero-point energy: 108.0 kcal/mol
Entropy at 298.15 K (vibrations below 60 cm^-1 counted as 60): 417.7 J/(mol K)
Rotational constants (GHz): 2.108, 0.741, 0.553

## C#CC[C@@H]1CC[C@@H](C#C)C1=O, C10H10O

21
C#CC[C@@H]1CC[C@@H](C#C)C1=O
O 1.51 -0.88 1.32
H 2.60 -3.75 -2.13
H 0.71 0.22 -2.31
C -0.16 -0.10 -1.74
C -0.63 1.03 -0.82
H -0.64 -1.69 -0.36
C 1.93 -3.03 -1.74
H -3.11 -0.07 2.93
C 0.84 -0.42 0.44
C -0.04 1.61 1.66
H -0.69 1.99 -1.33
H 1.30 1.58 -0.01
C 0.27 -1.20 -0.76
H 0.77 1.48 2.38
C -2.24 0.41 2.56
C 1.17 -2.21 -1.29
C -1.24 0.96 2.17
H -0.22 2.68 1.56
H -0.92 -0.43 -2.43
C 0.40 1.03 0.31
H -1.61 0.79 -0.41

Frequencies (harmonic, cm-1): 29, 66, 108, 124, 170, 228, 248, 325, 337, 393, 426, 488, 531, 547, 609, 644, 650, 653, 661, 708, 759, 855, 891, 921, 940, 961, 995, 1052, 1076, 1124, 1148, 1178, 1188, 1246, 1281, 1292, 1305, 1335, 1350, 1359, 1384, 1476, 1501, 1512, 1813, 2176, 2181, 3015, 3027, 3054, 3056, 3060, 3100, 3116, 3128, 3462, 3465
Zero-point energy: 105.4 kcal/mol
Entropy at 298.15 K (vibrations below 60 cm^-1 counted as 60): 427.3 J/(mol K)
Rotational constants (GHz): 2.071, 0.735, 0.668

## O[C@@H](CC1CC1)[C@@H](O)C(F)F, C7H12F2O2

23
O[C@@H](CC1CC1)[C@@H](O)C(F)F
H -0.01 2.03 -1.33
C -0.55 -0.18 -0.55
F -2.66 -0.60 -2.41
H -1.09 -0.14 1.52
C -0.18 -0.03 0.92
H 1.52 0.19 3.08
O -0.90 2.17 -0.99
H 2.59 0.26 0.83
C -2.04 0.62 -2.40
C 0.85 -1.03 1.36
O 0.59 -0.04 -1.39
H -1.27 0.62 -3.16
H 3.00 -1.51 0.96
H -1.01 -1.16 -0.71
F -2.97 1.54 -2.73
H 1.93 -1.57 3.23
C 2.32 -0.71 1.22
H 0.19 0.99 1.09
H -2.37 0.94 -0.34
C -1.51 0.90 -1.01
C 1.68 -0.75 2.58
H 1.32 -0.49 -0.97
H 0.58 -2.07 1.21

Frequencies (harmonic, cm-1): 54, 62, 77, 116, 130, 190, 248, 288, 298, 330, 368, 391, 453, 468, 491, 553, 578, 734, 792, 817, 838, 873, 930, 952, 976, 1048, 1063, 1071, 1087, 1102, 1119, 1146, 1146, 1160, 1192, 1208, 1222, 1230, 1275, 1286, 1317, 1331, 1385, 1389, 1414, 1432, 1443, 1467, 1474, 1487, 1518, 3034, 3036, 3082, 3087, 3117, 3138, 3148, 3152, 3228, 3244, 3778, 3819
Zero-point energy: 119.9 kcal/mol
Entropy at 298.15 K (vibrations below 60 cm^-1 counted as 60): 446.0 J/(mol K)
Rotational constants (GHz): 2.654, 0.490, 0.470

## N#CCOCc1ccccc1, C9H9NO

20
N#CCOCc1ccccc1
C 0.15 -0.58 0.36
C -2.15 0.52 -1.01
H 3.11 0.61 -0.78
C 1.28 0.69 2.07
C 1.20 -0.33 -0.51
H -1.35 1.21 -0.71
C 2.30 0.42 -0.10
C -1.06 -1.37 -0.09
C 2.34 0.93 1.19
H 3.19 1.51 1.52
H -0.87 -1.82 -1.07
H -1.29 -2.16 0.61
H 1.16 -0.72 -1.52
O -2.24 -0.58 -0.14
C 0.19 -0.07 1.65
H 1.31 1.08 3.07
H -3.10 1.04 -0.97
N -1.65 -0.24 -3.48
C -1.89 0.11 -2.41
H -0.63 -0.26 2.33

Frequencies (harmonic, cm-1): 32, 35, 100, 134, 233, 267, 350, 366, 406, 411, 489, 592, 620, 627, 712, 763, 834, 865, 900, 929, 948, 992, 993, 1010, 1019, 1049, 1057, 1110, 1142, 1175, 1199, 1242, 1274, 1315, 1339, 1363, 1388, 1409, 1488, 1490, 1508, 1534, 1635, 1655, 2290, 3034, 3040, 3121, 3131, 3174, 3178, 3189, 3199, 3210
Zero-point energy: 100.9 kcal/mol
Entropy at 298.15 K (vibrations below 60 cm^-1 counted as 60): 410.4 J/(mol K)
Rotational constants (GHz): 2.190, 0.727, 0.618

## CC(=O)Cc1ncccc1C(F)F, C9H9F2NO

22
CC(=O)Cc1ncccc1C(F)F
H -0.11 2.08 -0.74
N 0.38 -0.14 1.62
H -2.78 -1.81 0.16
C 2.93 0.49 -0.59
C 0.57 1.44 -0.19
C -1.86 0.24 -1.37
O 1.30 0.68 -2.33
H 3.50 -0.08 -1.31
H -1.11 0.39 -2.15
C -1.35 -1.79 1.77
C -1.90 -1.34 0.58
H -1.79 -2.61 2.32
H 2.79 -0.06 0.34
C 1.59 0.86 -1.16
C -1.30 -0.28 -0.08
H 3.46 1.41 -0.34
C -0.21 -1.16 2.25
H 0.26 -1.49 3.17
F -2.48 1.44 -1.15
H 1.08 2.01 0.59
F -2.81 -0.60 -1.85
C -0.16 0.30 0.48

Frequencies (harmonic, cm-1): 37, 62, 75, 86, 129, 162, 182, 237, 285, 341, 393, 444, 475, 490, 532, 561, 573, 634, 675, 759, 805, 829, 851, 886, 916, 980, 1007, 1014, 1054, 1078, 1091, 1094, 1137, 1169, 1199, 1243, 1273, 1289, 1307, 1317, 1398, 1409, 1418, 1473, 1481, 1482, 1494, 1496, 1627, 1640, 1769, 3042, 3087, 3113, 3124, 3154, 3166, 3180, 3208, 3222
Zero-point energy: 105.3 kcal/mol
Entropy at 298.15 K (vibrations below 60 cm^-1 counted as 60): 457.3 J/(mol K)
Rotational constants (GHz): 0.942, 0.745, 0.486